# Calculated geometry and vibrations of CSC[C@@H](CN)CO, C5H13NOS (isolated molecules, Å, at the energy minimum)

21
CSC[C@@H](CN)CO
C -2.274 -1.343 1.230
S -1.742 0.364 1.437
C 0.039 0.171 1.217
C 0.497 -0.382 -0.133
C -0.165 0.305 -1.325
N 0.088 1.753 -1.309
C 2.022 -0.310 -0.222
O 2.526 1.003 -0.094
H -1.733 -1.994 1.915
H -2.136 -1.688 0.207
H -3.333 -1.378 1.473
H 0.427 -0.458 2.019
H 0.454 1.167 1.368
H 0.229 -1.442 -0.188
H -1.233 0.072 -1.338
H 0.274 -0.099 -2.239
H -0.510 2.187 -0.616
H -0.171 2.158 -2.198
H 2.338 -0.758 -1.172
H 2.468 -0.898 0.582
H 1.934 1.569 -0.614

Frequencies (harmonic, cm-1): 58, 96, 115, 156, 184, 216, 242, 285, 293, 324, 387, 480, 641, 705, 735, 768, 811, 882, 884, 948, 968, 980, 989, 1024, 1078, 1118, 1153, 1157, 1237, 1252, 1268, 1321, 1357, 1368, 1386, 1396, 1430, 1474, 1479, 1490, 1492, 1502, 1523, 1661, 2986, 3016, 3032, 3040, 3048, 3069, 3076, 3109, 3124, 3145, 3496, 3582, 3634
Zero-point energy: 488 kJ/mol
Entropy at 298.15 K (vibrations below 60 cm^-1 counted as 60): 411.8 J/(mol K)
Rotational constants (GHz): 2.684, 1.003, 0.917